Proton affinities, computed (isolated molecules, 298.15 K, from a machine-learned potential, ±0.4 kcal/mol):

C=Cc1ncns1:

{"ion_formed": "C=Cc1[nH+]cns1", "atom": "N", "proton_affinity_kcal_per_mol": 210.2}
{"ion_formed": "C=Cc1nc[nH+]s1", "atom": "N", "proton_affinity_kcal_per_mol": 206.1}

OCC1CC1CCl:

{"ion_formed": "[OH2+]CC1CC1CCl", "atom": "O", "proton_affinity_kcal_per_mol": 197.6}